Bond strengths, computed (gas phase, 298.15 K, ±0.5 kcal/mol)

CSC1CCN(Br)C(=O)C1

{"bond": "Br-N", "radicals_formed": "CSC1CC[N]C(=O)C1 + [Br] (bromine atom)", "bond_dissociation_enthalpy_kcal_per_mol": 53.8}
{"bond": "C-S", "radicals_formed": "C[S] + O=C1C[CH]CCN1Br", "bond_dissociation_enthalpy_kcal_per_mol": 72.0}
{"bond": "C-S", "radicals_formed": "[CH3] (methyl radical) + O=C1CC([S])CCN1Br", "bond_dissociation_enthalpy_kcal_per_mol": 74.5}
{"bond": "C-H", "radicals_formed": "CS[C]1CCN(Br)C(=O)C1 + [H] (hydrogen atom)", "bond_dissociation_enthalpy_kcal_per_mol": 92.1}
{"bond": "C-H", "radicals_formed": "CSC1C[CH]N(Br)C(=O)C1 + [H] (hydrogen atom)", "bond_dissociation_enthalpy_kcal_per_mol": 92.8}
{"bond": "C-H", "radicals_formed": "[CH2]SC1CCN(Br)C(=O)C1 + [H] (hydrogen atom)", "bond_dissociation_enthalpy_kcal_per_mol": 93.8}
{"bond": "C-H", "radicals_formed": "CSC1[CH]C(=O)N(Br)CC1 + [H] (hydrogen atom)", "bond_dissociation_enthalpy_kcal_per_mol": 93.9}
{"bond": "C-H", "radicals_formed": "CSC1[CH]CN(Br)C(=O)C1 + [H] (hydrogen atom)", "bond_dissociation_enthalpy_kcal_per_mol": 100.0}

NCc1cnc(N)nc1

{"bond": "C-N", "radicals_formed": "[NH2] (amino radical) + [CH2]c1cnc(N)nc1", "bond_dissociation_enthalpy_kcal_per_mol": 73.3}
{"bond": "C-H", "radicals_formed": "N[CH]c1cnc(N)nc1 + [H] (hydrogen atom)", "bond_dissociation_enthalpy_kcal_per_mol": 81.7}
{"bond": "C-C", "radicals_formed": "[CH2]N + Nc1nc[c]cn1", "bond_dissociation_enthalpy_kcal_per_mol": 98.0}
{"bond": "N-H", "radicals_formed": "[NH]Cc1cnc(N)nc1 + [H] (hydrogen atom)", "bond_dissociation_enthalpy_kcal_per_mol": 100.5}
{"bond": "N-H", "radicals_formed": "[NH]c1ncc(CN)cn1 + [H] (hydrogen atom)", "bond_dissociation_enthalpy_kcal_per_mol": 102.9}
{"bond": "C-H", "radicals_formed": "NCc1[c]nc(N)nc1 + [H] (hydrogen atom)", "bond_dissociation_enthalpy_kcal_per_mol": 106.0}
{"bond": "C-N", "radicals_formed": "NCc1cn[c]nc1 + [NH2] (amino radical)", "bond_dissociation_enthalpy_kcal_per_mol": 110.9}

Cc1coc(C(N)=O)n1

{"bond": "C-H", "radicals_formed": "[CH2]c1coc(C(N)=O)n1 + [H] (hydrogen atom)", "bond_dissociation_enthalpy_kcal_per_mol": 91.8}
{"bond": "C-N", "radicals_formed": "Cc1coc([C]=O)n1 + [NH2] (amino radical)", "bond_dissociation_enthalpy_kcal_per_mol": 103.5}
{"bond": "C-C", "radicals_formed": "Cc1co[c]n1 + N[C]=O", "bond_dissociation_enthalpy_kcal_per_mol": 107.2}
{"bond": "C-C", "radicals_formed": "[CH3] (methyl radical) + NC(=O)c1n[c]co1", "bond_dissociation_enthalpy_kcal_per_mol": 112.2}
{"bond": "N-H", "radicals_formed": "Cc1coc(C([NH])=O)n1 + [H] (hydrogen atom)", "bond_dissociation_enthalpy_kcal_per_mol": 115.7}
{"bond": "C-H", "radicals_formed": "Cc1[c]oc(C(N)=O)n1 + [H] (hydrogen atom)", "bond_dissociation_enthalpy_kcal_per_mol": 121.7}